Computed electron affinities of radicals (gas phase, 298.15 K, from a machine-learned potential, ±2 kJ/mol)

| radical | anion | electron affinity (kJ/mol) |
| --- | --- | --- |
| CC(C)CN=C[CH]C=O | CC(C)CN=C[CH-]C=O | 234.8 |
| CC(C)CN=CC[S] | CC(C)CN=CC[S-] | 224.7 |